Electron affinities of radicals, calculated (gas phase, 298.15 K, ±1.8 kJ/mol)

radical: anion; electron affinity (kJ/mol)
CC(Br)CC([O])=O: CC(Br)CC(=O)[O-]; 369